Calculated geometry (isolated molecules, Å, at the energy minimum)

CS(=O)(=O)[C@H]1COC(=O)[C@@H]1CCl, C6H9ClO4S

Rotational constants (GHz): 1.073, 0.562, 0.449

21
CS(=O)(=O)[C@H]1COC(=O)[C@@H]1CCl C6H9ClO4S
O -1.1334 -1.7973 1.2577
H -2.1800 -0.5083 0.0386
O 1.0294 1.5790 -1.5146
H -2.0698 2.2947 -0.0271
C 0.6461 -1.1701 -0.1554
C 2.1548 -1.1435 -0.0444
S -0.2887 1.1911 -1.1067
H -1.7925 0.0891 1.6755
H -0.4700 3.0211 0.3654
O -1.1789 0.5765 -2.0482
C -1.4204 -0.4652 0.8188
H 2.5512 -2.1345 -0.2421
C -0.0998 0.0870 0.2761
C 0.0199 -2.2522 0.7136
H 0.4657 0.6184 1.0413
H 2.5792 -0.4128 -0.7245
H 0.3879 -1.4204 -1.1907
C -1.0982 2.5949 -0.4117
H -1.2221 3.3022 -1.2287
Cl 2.6789 -0.6990 1.6035
O 0.4407 -3.3509 0.9037

CS(=O)(=O)[C@H]1C(=O)OC[C@H]1S(C)(=O)=O, C6H10O6S2

Rotational constants (GHz): 0.831, 0.558, 0.419

24
CS(=O)(=O)[C@H]1C(=O)OC[C@H]1S(C)(=O)=O C6H10O6S2
S -1.5088 0.8030 -0.4622
C 0.1342 -2.4415 1.1849
H 1.5936 1.7851 -2.1247
H -0.1046 1.5943 -2.6472
H 0.4905 1.9961 0.0038
H -0.8575 -2.2120 0.8132
C 0.6849 1.1920 -2.0230
O -1.7210 -0.6169 -0.4314
C 1.1855 -0.0842 -0.1410
O 2.3699 -1.2932 1.7980
C -2.0334 1.5110 1.0608
H 0.0971 -2.8869 2.1776
O 1.5475 -2.0901 -1.5015
O 0.9525 -0.1509 -2.4539
H -1.5278 1.0197 1.8844
C 0.2845 1.0807 -0.5464
S 1.0286 -0.9517 1.4377
H 0.6962 -3.0640 0.4969
H -1.8316 2.5781 1.0312
C 1.2534 -0.9399 -1.4014
H -3.1072 1.3354 1.0861
O 0.2675 -0.0772 2.2880
H 2.1942 0.3264 -0.0160
O -2.0882 1.5867 -1.5141

CS(=O)(=O)[C@H]1COC(=O)[C@H]1c1ccc(N)cc1, C11H13NO4S

Rotational constants (GHz): 0.726, 0.336, 0.275

30
CS(=O)(=O)[C@H]1COC(=O)[C@H]1c1ccc(N)cc1 C11H13NO4S
H 1.4302 1.6186 -1.2189
H 3.9950 -0.0189 0.9946
H -4.9102 0.2405 -0.9438
H -0.8332 -0.3879 1.5190
O 2.0068 -0.8714 -2.5687
H -3.1803 1.8641 -0.4809
C 2.2262 -0.2753 -1.5592
H -0.7716 2.3385 -0.5339
O 3.4419 -0.2678 -0.9640
C -0.1192 -0.2510 2.3246
C -2.0134 -1.2675 -1.0259
C -1.1139 1.3189 -0.6676
C -0.6529 -0.9991 -1.0504
H 3.8905 1.4759 0.0374
H -2.3610 -2.2821 -1.1713
N -4.3039 -0.5321 -0.7265
H 0.0446 -1.8073 -1.2080
C -0.1825 0.2991 -0.8569
H -0.2917 -0.9695 3.1240
H 1.7746 1.6317 1.1300
O 2.3919 -0.4271 2.8908
C -2.9436 -0.2465 -0.8146
S 1.5167 -0.6078 1.7669
H -0.1458 0.7599 2.7223
C -2.4759 1.0574 -0.6371
C 1.9487 0.6944 0.6047
H -4.5871 -1.3709 -1.2042
O 1.5126 -1.8536 1.0567
C 1.2800 0.6268 -0.7754
C 3.4262 0.5101 0.2360

CS(=O)(=O)[C@H]1COC(=O)[C@@H]1c1ccc(N)cc1, C11H13NO4S

Rotational constants (GHz): 0.649, 0.314, 0.241

30
CS(=O)(=O)[C@H]1COC(=O)[C@@H]1c1ccc(N)cc1 C11H13NO4S
C 0.5775 -2.6507 -0.4049
C -1.5599 -0.9037 -0.1901
O 0.9814 1.5483 3.0656
H -2.4015 -0.2274 -0.1074
H -0.3721 0.8933 -1.8714
O -1.1116 3.1146 -0.2923
S 0.2507 2.7576 -0.5686
H -0.0912 -4.8298 -1.6181
O -0.0369 -0.4126 3.4244
C -0.3688 -0.5978 0.4614
H -1.1915 1.1904 1.2856
H 1.4137 -3.3337 -0.4794
C 0.6947 -1.4933 0.3474
C 1.1162 2.4878 1.9908
C 0.8092 1.6751 0.7321
O 1.2466 3.7810 -0.7056
H 0.3969 3.2955 2.1280
H -1.6568 -4.4203 -2.0021
C -0.6187 -2.9504 -1.0643
C -1.6880 -2.0615 -0.9467
C 0.2822 1.7494 -2.0141
H -2.6229 -2.2799 -1.4459
H 1.7060 1.1719 0.3672
N -0.7182 -4.0838 -1.8680
C -0.2267 0.6751 1.2382
H 1.3051 1.4401 -2.2090
H -0.0827 2.3858 -2.8175
H 1.6253 -1.2973 0.8662
H 2.1237 2.8863 2.0095
C 0.2183 0.4898 2.6890

CS(=O)(=O)[C@H]1COC(=O)[C@H]1c1ccncc1, C10H11NO4S

Rotational constants (GHz): 0.752, 0.446, 0.347

27
CS(=O)(=O)[C@H]1COC(=O)[C@H]1c1ccncc1 C10H11NO4S
C -1.3877 1.6908 0.1374
H 3.2106 0.3959 1.6973
C -2.1063 0.5046 -2.1818
H -1.6600 -1.0891 0.3613
O 2.1795 1.0138 -2.0933
C -1.1718 -1.7570 1.0632
H 0.8756 0.0429 2.0767
C -0.7849 0.3872 -1.7632
C -2.6810 1.7448 -0.3645
N -3.0542 1.1579 -1.5043
H -3.4524 2.2826 0.1714
C -0.4132 0.9846 -0.5641
O 0.7491 -2.1085 -0.6735
O 1.1313 -2.7281 1.7037
H -0.0728 -0.1654 -2.3555
H -1.3154 -1.4415 2.0929
H -1.1484 2.1920 1.0668
C 1.2249 -0.2189 1.0794
C 0.9629 0.8629 0.0234
C 2.1087 0.6502 -0.9603
H -1.5282 -2.7773 0.9335
S 0.5570 -1.8522 0.7238
C 2.7543 -0.3225 1.0165
H -2.4201 0.0442 -3.1093
H 1.1995 1.8137 0.5152
H 3.1248 -1.3196 1.2333
O 3.1181 0.0123 -0.3259

C[S@](=O)[C@H]1C(=O)OC[C@@H]1Br, C5H7BrO3S

Rotational constants (GHz): 1.451, 0.513, 0.479

17
C[S@](=O)[C@H]1C(=O)OC[C@@H]1Br C5H7BrO3S
C -1.3992 -0.5939 -0.7213
S 1.1457 0.2953 -1.0857
H -1.3846 -0.4642 -1.7985
C -0.2437 -0.0838 1.2990
C -0.0278 -0.6940 -0.0772
C 2.5596 0.1978 0.0079
O -1.4013 0.6011 1.3103
O 0.6536 1.6921 -1.0581
Br -2.4052 -2.2279 -0.3871
H 3.3455 0.7634 -0.4865
H 0.3774 -1.7002 -0.0103
H 2.3129 0.6310 0.9733
H 2.8565 -0.8443 0.1141
C -2.0178 0.5886 0.0145
O 0.4801 -0.1729 2.2470
H -1.7628 1.5157 -0.4961
H -3.0889 0.4965 0.1546